**Bond dissociation enthalpies (calculated, isolated molecules, 298.15 K, machine-learned potential, ±2 kJ/mol)**

N#CCN(C(=O)O)c1ccccc1:

| bond | radicals formed | bond dissociation enthalpy (kJ/mol) |
| --- | --- | --- |
| C-N | [CH2]C#N + O=C(O)[N]c1ccccc1 | 291.8 |
| C-N | N#CC[N]c1ccccc1 + O=[C]O | 353.9 |
| C-H | N#C[CH]N(C(=O)O)c1ccccc1 + hydrogen atom, [H] | 358.3 |
| C-N | N#CC[N]C(=O)O + phenyl radical, [c]1ccccc1 | 444.4 |
| C-O | N#CCN([C]=O)c1ccccc1 + hydroxyl radical, [OH] | 450.1 |
| O-H | N#CCN(C([O])=O)c1ccccc1 + hydrogen atom, [H] | 456.8 |
| C-C | [C]#N + [CH2]N(C(=O)O)c1ccccc1 | 464.0 |
| C-H | N#CCN(C(=O)O)c1c[c]ccc1 + hydrogen atom, [H] | 472.9 |
| C-H | N#CCN(C(=O)O)c1cc[c]cc1 + hydrogen atom, [H] | 473.7 |
| C-H | N#CCN(C(=O)O)c1[c]cccc1 + hydrogen atom, [H] | 475.8 |

CC(C)(C)CC=CCN:

| bond | radicals formed | bond dissociation enthalpy (kJ/mol) |
| --- | --- | --- |
| C-N | [CH2]C=CCC(C)(C)C + amino radical, [NH2] | 295.6 |
| C-C | tert-butyl radical, C[C](C)C + [CH2]C=CCN | 302.3 |
| C-H | CC(C)(C)CC=C[CH]N + hydrogen atom, [H] | 324.5 |
| C-C | methyl radical, [CH3] + C[C](C)CC=CCN | 366.3 |
| C-H | CC(C)(C)[CH]C=CCN + hydrogen atom, [H] | 369.5 |
| C-C | [CH]=CCC(C)(C)C + [CH2]N | 391.9 |
| N-H | CC(C)(C)CC=CC[NH] + hydrogen atom, [H] | 419.8 |
| C-C | [CH2]C(C)(C)C + [CH]=CCN | 424.5 |
| C-H | [CH2]C(C)(C)CC=CCN + hydrogen atom, [H] | 427.1 |
| C-H | CC(C)(C)C[C]=CCN + hydrogen atom, [H] | 451.0 |
| C-H | CC(C)(C)CC=[C]CN + hydrogen atom, [H] | 453.2 |

COc1nc(Cc2ccccc2)co1:

| bond | radicals formed | bond dissociation enthalpy (kJ/mol) |
| --- | --- | --- |
| C-O | methyl radical, [CH3] + [O]c1nc(Cc2ccccc2)co1 | 229.8 |
| C-H | COc1nc([CH]c2ccccc2)co1 + hydrogen atom, [H] | 338.9 |
| C-C | [CH2]c1coc(OC)n1 + phenyl radical, [c]1ccccc1 | 381.0 |
| C-C | COc1n[c]co1 + benzyl radical, [CH2]c1ccccc1 | 415.7 |
| C-H | [CH2]Oc1nc(Cc2ccccc2)co1 + hydrogen atom, [H] | 421.5 |
| C-O | methoxy radical, C[O] + [c]1nc(Cc2ccccc2)co1 | 471.1 |
| C-H | COc1nc(Cc2c[c]ccc2)co1 + hydrogen atom, [H] | 471.1 |
| C-H | COc1nc(Cc2[c]cccc2)co1 + hydrogen atom, [H] | 472.0 |
| C-H | COc1nc(Cc2cc[c]cc2)co1 + hydrogen atom, [H] | 472.4 |
| C-H | COc1nc(Cc2ccccc2)[c]o1 + hydrogen atom, [H] | 512.5 |

CCOC(=O)NCOC(C)=O:

| bond | radicals formed | bond dissociation enthalpy (kJ/mol) |
| --- | --- | --- |
| C-O | [CH2]NC(=O)OCC + CC([O])=O | 363.3 |
| C-O | ethyl radical, [CH2]C + CC(=O)OCNC([O])=O | 377.9 |
| C-C | methyl radical, [CH3] + [CH2]OC(=O)NCOC(C)=O | 378.3 |
| C-C | CCOC(=O)NCO[C]=O + methyl radical, [CH3] | 397.1 |
| C-H | C[CH]OC(=O)NCOC(C)=O + hydrogen atom, [H] | 409.6 |
| C-H | [CH2]C(=O)OCNC(=O)OCC + hydrogen atom, [H] | 412.1 |
| C-N | CCOC([NH])=O + [CH2]OC(C)=O | 417.5 |
| C-H | CCOC(=O)N[CH]OC(C)=O + hydrogen atom, [H] | 417.6 |
| C-O | CC[O] + CC(=O)OCN[C]=O | 421.0 |
| C-O | CCOC(=O)NC[O] + acetyl radical, C[C]=O | 422.2 |
| C-H | [CH2]COC(=O)NCOC(C)=O + hydrogen atom, [H] | 430.4 |
| C-N | CCO[C]=O + CC(=O)OC[NH] | 434.6 |
| N-H | CCOC(=O)[N]COC(C)=O + hydrogen atom, [H] | 469.6 |